# Computed conformers (gas phase, atoms numbered as in the SMILES, hydrogens last, ±0.4 kJ/mol)

## CSc1snnc1/C=C\C=N/O

conformer: shape, ΔE (kJ/mol)
1: C1-S2-C3-S4 0°; N6-C7-C8-C9 1°; C8-C9-C10-N11 -180°; C10-N11-O12-H19 180°, 0.0
2: C1-S2-C3-S4 110°; N6-C7-C8-C9 -15°; C8-C9-C10-N11 -179°; C10-N11-O12-H19 -179°, 3.4

## C=CC[C@@H]1C[C@H]1SC

1: C1-C2-C3-C4 119°; C2-C3-C4-C5 154°; C5-C6-S7-C8 144°, 0.0
2: C1-C2-C3-C4 -117°; C2-C3-C4-C5 155°; C5-C6-S7-C8 145°, 0.5
3: C1-C2-C3-C4 -5°; C2-C3-C4-C5 151°; C5-C6-S7-C8 -77°, 0.7
4: C1-C2-C3-C4 -119°; C2-C3-C4-C5 -81°; C5-C6-S7-C8 144°, 1.6
5: C1-C2-C3-C4 122°; C2-C3-C4-C5 153°; C5-C6-S7-C8 -76°, 1.6